Computed proton affinities (gas phase, 298.15 K, from a machine-learned potential, ±0.03 eV)

C#Cc1cccc2cc(C(N)=O)[nH]c12

| ion formed | atom | proton affinity (eV) |
| --- | --- | --- |
| C#Cc1cccc2cc(C(N)=[OH+])[nH]c12 | O | 9.133 |

C#Cc1cccc2cc(N(C)C)[nH]c12

| ion formed | atom | proton affinity (eV) |
| --- | --- | --- |
| C#Cc1cccc2cc([NH+](C)C)[nH]c12 | N | 9.429 |